## Reaction enthalpies from bond strengths, computed (gas phase, 298.15 K, bond dissociation enthalpies in kJ/mol, from a machine-learned potential, ±3 kJ/mol)

CC(C)COC(=O)c1cccc(C(=O)O)c1 + C → CC(=O)c1cccc(C(=O)O)c1 + CC(C)CO: ΔH 64 kJ/mol
  broken: C-O in CC(C)COC(=O)c1cccc(C(=O)O)c1 422, C-H in C 438
  formed: C-C in CC(=O)c1cccc(C(=O)O)c1 359, O-H in CC(C)CO 437